## Geometry and vibrations, computed (gas phase, Å, at the energy minimum)

### CC(=O)O/C(C)=C\c1ccc(F)cc1, C11H11FO2

Harmonic vibrations (cm^-1): 21, 42, 55, 82, 94, 138, 186, 189, 220, 277, 308, 380, 404, 420, 425, 469, 506, 542, 583, 616, 639, 676, 724, 796, 822, 831, 861, 865, 888, 954, 964, 982, 1026, 1035, 1048, 1070, 1074, 1115, 1180, 1184, 1241, 1253, 1269, 1313, 1330, 1361, 1409, 1417, 1444, 1480, 1482, 1487, 1501, 1552, 1635, 1657, 1739, 1818, 3042, 3064, 3112, 3139, 3145, 3173, 3183, 3184, 3209, 3216, 3228
Zero-point energy: 513 kJ/mol
Entropy at 298.15 K (vibrations below 60 cm^-1 counted as 60): 487.6 J/(mol K)
Rotational constants (GHz): 1.289, 0.376, 0.322

25
CC(=O)O/C(C)=C\c1ccc(F)cc1
H 1.2797 -4.0172 1.6600
C -2.2217 1.4021 -2.0734
H -1.9148 2.3100 -2.5881
H -3.3000 1.2989 -2.1027
H -1.7503 0.5590 -2.5748
O -2.4675 1.3877 0.3235
C 1.0420 -1.8769 1.4738
H 0.8356 -0.2059 -1.4599
C 0.8951 -0.7876 0.6084
C 1.1720 -3.3707 -0.3731
H 1.0437 -1.7060 2.5421
C 1.0509 -2.3217 -1.2659
C 0.7582 0.5495 1.1986
C 1.1746 -3.1735 0.9946
O -0.4120 1.5717 -0.5877
C 0.9132 -1.0314 -0.7703
H -1.0309 3.1961 1.5071
H 1.1723 0.6715 2.1916
C -1.7669 1.4505 -0.6474
C 0.0196 2.9481 1.3607
C 0.1440 1.6225 0.6963
F 1.3016 -4.6194 -0.8514
H 0.4702 3.7228 0.7393
H 1.0729 -2.5181 -2.3276
H 0.5185 2.9380 2.3261

### OB(O)/C=C/[C@H]1C[C@H]1c1ccc(F)cc1, C11H12BFO2

Harmonic vibrations (cm^-1): 25, 27, 32, 93, 99, 123, 167, 199, 281, 305, 351, 377, 390, 424, 436, 486, 499, 504, 530, 567, 595, 645, 668, 691, 744, 820, 829, 834, 842, 852, 859, 879, 930, 960, 980, 1003, 1012, 1015, 1034, 1039, 1067, 1077, 1111, 1132, 1166, 1175, 1191, 1243, 1264, 1272, 1311, 1321, 1331, 1363, 1394, 1410, 1437, 1439, 1496, 1555, 1639, 1659, 1691, 3106, 3138, 3141, 3149, 3175, 3186, 3189, 3216, 3216, 3235, 3856, 3891
Zero-point energy: 559 kJ/mol
Entropy at 298.15 K (vibrations below 60 cm^-1 counted as 60): 494.6 J/(mol K)
Rotational constants (GHz): 0.814, 0.323, 0.254

27
OB(O)/C=C/[C@H]1C[C@H]1c1ccc(F)cc1
C -1.7836 1.7040 1.5459
C 1.1730 -0.2941 -1.0273
H 0.0925 -0.7365 -2.8465
H -2.1359 -0.7686 -1.8751
H -0.1367 -2.5954 -0.3868
H -1.2789 1.7141 -0.5339
C -2.0892 0.8964 2.6276
H -1.7427 2.7756 1.6718
H -0.8668 -2.8992 -2.0293
B 3.3638 1.0068 -0.7649
H 5.0671 1.9141 -0.8706
C -0.5599 -2.1766 -1.2891
C -1.8942 -1.0646 1.2885
H -1.9404 -2.1406 1.1900
C 0.0545 -0.8831 -1.7760
C -2.1498 -0.4797 2.5258
C 2.1836 0.3981 -1.5728
C -1.5839 -0.2879 0.1744
O 3.4377 1.0285 0.6022
H 1.1403 -0.4551 0.0488
C -1.5314 1.1005 0.3206
C -1.3359 -0.9065 -1.1589
F -2.3318 1.4713 3.8175
H 2.1805 0.5260 -2.6513
H -2.3942 -1.0717 3.3951
O 4.3972 1.5597 -1.4592
H 2.6650 0.6646 1.0334

### OB(O)/C=C\[C@H]1C[C@H]1c1ccc(F)cc1, C11H12BFO2

Harmonic vibrations (cm^-1): 24, 29, 33, 66, 118, 146, 175, 239, 275, 291, 362, 392, 402, 424, 439, 489, 502, 514, 556, 592, 636, 654, 681, 691, 744, 766, 796, 831, 833, 852, 855, 878, 922, 959, 979, 996, 1015, 1024, 1035, 1043, 1067, 1078, 1111, 1139, 1153, 1175, 1193, 1246, 1263, 1287, 1312, 1318, 1321, 1358, 1406, 1424, 1438, 1480, 1496, 1555, 1639, 1659, 1671, 3108, 3134, 3140, 3149, 3184, 3188, 3214, 3215, 3224, 3236, 3851, 3898
Zero-point energy: 560 kJ/mol
Entropy at 298.15 K (vibrations below 60 cm^-1 counted as 60): 491.7 J/(mol K)
Rotational constants (GHz): 1.193, 0.265, 0.234

27
OB(O)/C=C\[C@H]1C[C@H]1c1ccc(F)cc1
C 1.0473 -0.1061 2.3614
C 0.1801 0.2746 1.4057
C 1.4379 0.0215 -2.8027
H -1.9896 -1.3287 -0.7284
H 0.4043 1.1694 0.8313
H 1.9153 0.5382 2.4785
B 0.9569 -1.3400 3.3026
O -0.0814 -2.2247 3.2442
C -2.2142 0.4526 0.5293
H 0.8875 -1.3761 -1.2773
F 1.8626 1.6741 -4.4169
H -3.2139 0.1746 0.8253
O 1.9264 -1.5964 4.2380
H -0.3772 2.7386 -3.7074
C 1.0574 1.1777 -3.4615
C -1.0685 -0.4009 1.0317
C -1.4804 -0.4194 -0.4347
C 0.6026 -0.4808 -1.8137
C -0.9416 1.3190 -2.1733
H -2.0299 1.5165 0.4745
H 2.3684 -0.4613 -3.0614
H 0.0275 -2.9199 3.8968
H -1.3259 -1.2767 1.6043
H -1.8674 1.8231 -1.9322
C -0.5953 0.1583 -1.4855
C -0.1182 1.8399 -3.1680
H 2.6289 -0.9472 4.2393